**Bond dissociation enthalpies (calculated, isolated molecules, 298.15 K, some bonds left out, ±1.9 kJ/mol)**

**C=C(C)CN(C)C=O**

| bond | radicals formed | bond dissociation enthalpy (kJ/mol) |
| --- | --- | --- |
| C-N | [CH2]C(=C)C + C[N]C=O | 339 |
| C-H | C=C(C)[CH]N(C)C=O + [H] (hydrogen atom) | 357 |
| C-H | [CH2]C(=C)CN(C)C=O + [H] (hydrogen atom) | 373 |
| C-C | C=[C]C + [CH2]N(C)C=O | 386 |
| C-N | C=C(C)C[N]C=O + [CH3] (methyl radical) | 391 |
| C-H | [CH2]N(C=O)CC(=C)C + [H] (hydrogen atom) | 392 |
| C-H | C=C(C)CN(C)[C]=O + [H] (hydrogen atom) | 394 |
| C-N | C=C(C)C[N]C + [CH]=O (formyl radical) | 397 |
| C-C | C=[C]CN(C)C=O + [CH3] (methyl radical) | 425 |
| C-H | [CH]=C(C)CN(C)C=O + [H] (hydrogen atom) | 469 |

**CS(=O)c1cc[nH]c(=O)c1**

| bond | radicals formed | bond dissociation enthalpy (kJ/mol) |
| --- | --- | --- |
| C-S | [CH3] (methyl radical) + O=[S]c1cc[nH]c(=O)c1 | 214 |
| C-S | C[S]=O + O=c1c[c]cc[nH]1 | 264 |
| N-H | CS(=O)C1=CC(=O)[N]C=C1 + [H] (hydrogen atom) | 407 |
| C-H | [CH2]S(=O)c1cc[nH]c(=O)c1 + [H] (hydrogen atom) | 428 |
| C-H | CS(=O)c1c[c][nH]c(=O)c1 + [H] (hydrogen atom) | 472 |
| C-H | CS(=O)c1[c]c(=O)[nH]cc1 + [H] (hydrogen atom) | 484 |
| C-H | CS(=O)c1[c]c[nH]c(=O)c1 + [H] (hydrogen atom) | 490 |

**C[N+]([O-])=CO**

| bond | radicals formed | bond dissociation enthalpy (kJ/mol) |
| --- | --- | --- |
| C-H | [CH2][N+]([O-])=CO + [H] (hydrogen atom) | 392 |
| C-O | [CH]=[N+](C)[O-] + [OH] (hydroxyl radical) | 510 |